Computed positions (Å) and forces (eV/Å, ±0.009), one bond to hydrogen stretched or pressed. Atoms in the order of the SMILES, hydrogens last

molecule                     bond    relaxed length (Å)  length (Å)  force on H, away from its neighbour (eV/Å)  energy above the relaxed shape (eV)
N[C@H](Cl)Cc1ccc(Cl)cc1      C7–H18  1.080               1.404       -4.830                                      1.053
CC(=O)NCC[C@H](Cl)c1cccs1    C5–H19  1.089               0.959       6.335                                       0.361
CC(=O)OCCCCOO                C1–H12  1.088               1.197       -2.705                                      0.164
CC(=O)N/C=C/C=C\C=C/c1ccco1  C6–H21  1.084               0.997       3.841                                       0.153
CC[C@H](C=O)c1ccccc1         C1–H13  1.089               1.198       -2.646                                      0.160
C=CCO[C@H](C=C)CF            C8–H19  1.090               1.307       -3.923                                      0.524

N[C@H](Cl)Cc1ccc(Cl)cc1

N1: at (0.689, 2.269, 0.957); force (-0.018, -0.008, -0.007)
C2: at (1.763, 1.378, 0.742); force (0.007, -0.020, 0.008)
Cl3: at (2.478, 1.499, -0.962); force (-0.001, 0.004, -0.006)
C4: at (1.371, -0.073, 1.001); force (-0.012, 0.051, 0.048)
C5: at (0.166, -0.527, 0.227); force (-0.063, -0.051, -0.070)
C6: at (-1.116, -0.371, 0.757); force (-0.233, 0.064, 0.188)
C7: at (-2.242, -0.765, 0.043); force (-3.804, 0.497, 1.672)
C8: at (-2.080, -1.324, -1.216); force (-0.450, -0.024, 0.033)
Cl9: at (-3.474, -1.822, -2.114); force (0.037, -0.003, -0.013)
C10: at (-0.817, -1.499, -1.764); force (0.068, 0.034, 0.045)
C11: at (0.298, -1.098, -1.039); force (0.048, 0.002, -0.007)
H12: at (-0.099, 2.051, 0.363); force (-0.004, -0.001, -0.004)
H13: at (0.960, 3.228, 0.802); force (0.007, 0.018, 0.002)
H14: at (2.604, 1.658, 1.368); force (0.005, -0.004, 0.001)
H15: at (1.166, -0.146, 2.071); force (0.002, -0.006, -0.018)
H16: at (2.228, -0.704, 0.777); force (0.010, -0.016, -0.006)
H17: at (-1.236, 0.060, 1.742); force (0.014, 0.003, -0.001)
H18: at (-3.530, -0.611, 0.580); force (4.418, -0.540, -1.876)
H19: at (-0.711, -1.942, -2.743); force (-0.024, 0.004, 0.012)
H20: at (1.284, -1.227, -1.464); force (-0.008, -0.002, -0.003)

CC(=O)NCC[C@H](Cl)c1cccs1

C1: at (2.834, -0.646, -2.684); force (-0.005, -0.024, 0.004)
C2: at (2.207, -1.200, -1.428); force (0.018, 0.015, 0.012)
O3: at (1.681, -2.300, -1.391); force (-0.009, -0.008, 0.011)
N4: at (2.288, -0.408, -0.328); force (0.044, 0.115, -0.068)
C5: at (1.778, -0.845, 0.956); force (-1.559, 5.775, -0.740)
C6: at (0.263, -0.723, 1.071); force (-0.005, 0.103, 0.030)
C7: at (-0.275, 0.646, 0.700); force (-0.034, 0.007, -0.017)
Cl8: at (0.554, 1.925, 1.693); force (0.003, 0.002, 0.002)
C9: at (-1.749, 0.778, 0.836); force (-0.005, -0.011, 0.019)
C10: at (-2.614, 1.288, -0.093); force (-0.019, 0.004, 0.018)
C11: at (-3.966, 1.278, 0.346); force (0.029, -0.004, -0.006)
C12: at (-4.096, 0.761, 1.602); force (-0.001, 0.003, 0.002)
S13: at (-2.589, 0.284, 2.255); force (0.013, 0.006, -0.011)
H14: at (3.000, 0.428, -2.638); force (0.002, 0.011, 0.000)
H15: at (2.193, -0.884, -3.527); force (0.002, 0.006, 0.003)
H16: at (3.791, -1.143, -2.839); force (-0.010, 0.003, -0.001)
H17: at (2.708, 0.499, -0.403); force (-0.009, 0.005, -0.023)
H18: at (2.264, -0.250, 1.725); force (-0.037, 0.076, -0.018)
H19: at (2.022, -1.765, 1.077); force (1.600, -6.077, 0.805)
H20: at (-0.035, -0.971, 2.092); force (-0.001, 0.006, -0.006)
H21: at (-0.207, -1.445, 0.403); force (0.000, -0.009, -0.013)
H22: at (-0.004, 0.888, -0.326); force (0.003, -0.005, 0.015)
H23: at (-2.287, 1.660, -1.052); force (-0.001, 0.000, -0.008)
H24: at (-4.797, 1.635, -0.241); force (-0.016, 0.004, -0.009)
H25: at (-4.996, 0.635, 2.180); force (-0.003, -0.004, -0.003)

CC(=O)OCCCCOO

C1: at (1.815, -0.627, -2.677); force (1.466, 1.717, -0.884)
C2: at (0.757, -0.009, -1.815); force (0.113, 0.104, -0.011)
O3: at (-0.431, -0.154, -1.988); force (-0.044, -0.029, -0.024)
O4: at (1.299, 0.716, -0.836); force (-0.006, -0.001, 0.009)
C5: at (0.420, 1.421, 0.070); force (0.010, 0.030, 0.008)
C6: at (0.502, 0.792, 1.446); force (-0.021, 0.015, -0.007)
C7: at (-0.190, -0.564, 1.580); force (0.010, -0.001, 0.017)
C8: at (-1.686, -0.465, 1.824); force (-0.006, 0.049, 0.008)
O9: at (-2.410, 0.128, 0.758); force (0.008, 0.003, 0.008)
O10: at (-2.515, -0.884, -0.273); force (-0.005, -0.007, -0.010)
H11: at (2.428, -1.294, -2.073); force (0.055, 0.076, -0.035)
H12: at (2.531, 0.227, -3.113); force (-1.624, -1.926, 0.984)
H13: at (1.348, -1.179, -3.484); force (0.044, 0.062, -0.045)
H14: at (0.802, 2.440, 0.092); force (-0.010, -0.032, -0.001)
H15: at (-0.590, 1.417, -0.326); force (0.002, -0.001, 0.005)
H16: at (0.062, 1.497, 2.157); force (0.007, -0.011, -0.004)
H17: at (1.558, 0.703, 1.706); force (0.005, -0.004, 0.002)
H18: at (0.238, -1.101, 2.429); force (-0.002, 0.001, -0.003)
H19: at (-0.005, -1.184, 0.701); force (0.002, -0.006, -0.007)
H20: at (-2.114, -1.445, 2.037); force (-0.009, -0.024, 0.004)
H21: at (-1.887, 0.198, 2.669); force (0.007, -0.016, -0.017)
H22: at (-1.870, -0.557, -0.922); force (-0.001, -0.001, 0.004)

CC(=O)N/C=C/C=C\C=C/c1ccco1

C1: at (4.644, 4.225, -0.048); force (-0.005, 0.004, 0.023)
C2: at (4.177, 2.930, 0.564); force (0.065, -0.010, 0.044)
O3: at (4.838, 2.316, 1.378); force (-0.029, 0.031, -0.037)
N4: at (2.953, 2.483, 0.131); force (-0.057, 0.020, -0.051)
C5: at (2.387, 1.300, 0.584); force (0.016, -0.103, 0.092)
C6: at (1.192, 0.837, 0.180); force (1.938, -1.907, 2.433)
C7: at (0.655, -0.404, 0.686); force (0.038, -0.020, 0.043)
C8: at (-0.533, -0.969, 0.365); force (0.029, -0.006, 0.018)
C9: at (-1.492, -0.402, -0.554); force (0.016, -0.001, 0.012)
C10: at (-2.682, -0.926, -0.927); force (-0.023, -0.008, -0.012)
C11: at (-3.311, -2.162, -0.538); force (0.004, -0.007, 0.007)
C12: at (-4.513, -2.688, -0.919); force (0.003, 0.003, 0.004)
C13: at (-4.649, -3.937, -0.244); force (0.036, 0.013, 0.013)
C14: at (-3.524, -4.082, 0.499); force (-0.039, 0.028, -0.032)
O15: at (-2.698, -3.015, 0.335); force (0.009, -0.006, 0.001)
H16: at (5.519, 4.022, -0.662); force (0.011, -0.009, -0.006)
H17: at (4.948, 4.895, 0.752); force (-0.006, -0.009, -0.010)
H18: at (3.886, 4.709, -0.660); force (-0.007, 0.006, -0.005)
H19: at (2.451, 3.034, -0.543); force (0.022, -0.006, 0.021)
H20: at (3.002, 0.780, 1.303); force (0.018, 0.005, 0.000)
H21: at (0.668, 1.362, -0.486); force (-2.042, 2.002, -2.564)
H22: at (1.283, -0.928, 1.397); force (0.002, -0.027, 0.016)
H23: at (-0.784, -1.910, 0.830); force (-0.001, 0.013, -0.008)
H24: at (-1.243, 0.552, -0.999); force (0.007, 0.014, -0.007)
H25: at (-3.280, -0.358, -1.628); force (0.001, 0.000, 0.001)
H26: at (-5.209, -2.229, -1.600); force (-0.004, 0.000, -0.007)
H27: at (-5.468, -4.631, -0.301); force (-0.015, -0.011, 0.000)
H28: at (-3.173, -4.847, 1.165); force (0.011, -0.014, 0.014)

CC[C@H](C=O)c1ccccc1

C1: at (1.016, -2.349, -0.361); force (0.093, -2.252, 0.689)
C2: at (1.319, -1.423, 0.807); force (-0.010, -0.083, 0.035)
C3: at (1.292, 0.048, 0.402); force (-0.004, -0.010, -0.018)
C4: at (1.711, 0.959, 1.536); force (0.011, -0.013, 0.028)
O5: at (1.970, 0.587, 2.654); force (-0.009, 0.005, -0.024)
C6: at (-0.061, 0.508, -0.096); force (-0.008, 0.003, -0.025)
C7: at (-1.152, 0.526, 0.774); force (0.005, 0.001, 0.000)
C8: at (-2.403, 0.936, 0.331); force (-0.022, 0.008, 0.003)
C9: at (-2.580, 1.337, -0.990); force (0.000, -0.006, 0.012)
C10: at (-1.498, 1.327, -1.862); force (-0.017, 0.000, -0.008)
C11: at (-0.247, 0.916, -1.415); force (0.037, 0.007, -0.006)
H12: at (0.025, -2.157, -0.772); force (0.000, -0.094, 0.040)
H13: at (1.059, -3.496, -0.018); force (-0.098, 2.528, -0.777)
H14: at (1.741, -2.214, -1.165); force (0.011, -0.096, 0.028)
H15: at (0.601, -1.581, 1.612); force (-0.003, 0.004, 0.005)
H16: at (2.299, -1.648, 1.227); force (0.012, 0.002, 0.007)
H17: at (2.014, 0.218, -0.404); force (0.000, 0.008, -0.005)
H18: at (1.749, 2.033, 1.277); force (0.002, -0.001, -0.002)
H19: at (-1.020, 0.219, 1.804); force (-0.001, -0.005, 0.019)
H20: at (-3.240, 0.946, 1.017); force (0.014, 0.000, -0.008)
H21: at (-3.553, 1.657, -1.334); force (-0.004, 0.000, -0.004)
H22: at (-1.628, 1.638, -2.889); force (0.006, 0.000, 0.002)
H23: at (0.594, 0.909, -2.098); force (-0.017, -0.007, 0.012)

C=CCO[C@H](C=C)CF

C1: at (1.572, 2.109, 0.863); force (-0.020, -0.010, -0.006)
C2: at (2.115, 1.132, 0.143); force (0.007, 0.022, 0.012)
C3: at (1.356, 0.218, -0.773); force (0.048, -0.023, 0.023)
O4: at (-0.045, 0.408, -0.733); force (-0.111, 0.024, -0.005)
C5: at (-0.674, -0.286, 0.323); force (-0.036, -0.134, 0.172)
C6: at (-0.920, -1.737, 0.002); force (0.017, -0.011, -0.002)
C7: at (-0.801, -2.260, -1.216); force (0.001, 0.018, -0.001)
C8: at (-2.000, 0.393, 0.573); force (-1.860, -1.592, 2.296)
F9: at (-1.810, 1.639, 1.148); force (-0.092, -0.306, -0.073)
H10: at (2.184, 2.733, 1.498); force (0.006, 0.001, -0.006)
H11: at (0.509, 2.302, 0.833); force (0.016, 0.003, 0.003)
H12: at (3.185, 0.955, 0.183); force (-0.012, -0.007, 0.002)
H13: at (1.658, 0.400, -1.805); force (-0.007, 0.003, -0.003)
H14: at (1.605, -0.824, -0.548); force (-0.009, 0.007, -0.008)
H15: at (-0.073, -0.207, 1.237); force (0.000, -0.006, -0.014)
H16: at (-1.228, -2.359, 0.834); force (-0.002, 0.005, 0.004)
H17: at (-0.493, -1.647, -2.051); force (0.000, -0.001, -0.007)
H18: at (-1.005, -3.304, -1.396); force (0.001, -0.006, -0.001)
H19: at (-2.733, -0.315, 1.392); force (2.197, 2.085, -2.493)
H20: at (-2.523, 0.530, -0.372); force (-0.148, -0.071, 0.108)